# Conformers of C=C[C@@H](N/C=C/C(=O)OC)OC (calculated, isolated molecules, atoms numbered as in the SMILES, hydrogens last, ±0.1 kcal/mol)

conformer: shape | energy above the lowest (kcal/mol)
1: C1-C2-C3-N4 -125°; C2-C3-N4-C5 -146°; C3-N4-C5-C6 -166°; C5-C6-C7-O8 0°; C6-C7-O9-C10 180° | 0.00
2: C1-C2-C3-N4 23°; C2-C3-N4-C5 -139°; C3-N4-C5-C6 3°; C5-C6-C7-O8 0°; C6-C7-O9-C10 -180° | 0.58
3: C1-C2-C3-N4 20°; C2-C3-N4-C5 -146°; C3-N4-C5-C6 -167°; C5-C6-C7-O8 180°; C6-C7-O9-C10 180° | 0.93
4: C1-C2-C3-N4 114°; C2-C3-N4-C5 -145°; C3-N4-C5-C6 -169°; C5-C6-C7-O8 0°; C6-C7-O9-C10 179° | 1.12
5: C1-C2-C3-N4 111°; C2-C3-N4-C5 -82°; C3-N4-C5-C6 -9°; C5-C6-C7-O8 1°; C6-C7-O9-C10 180° | 1.31